Bird cut from calcium oxide, Ca16O16, computed

Root-mean-square spreads of the atoms along three axes (Å): as cut 3.4 × 3.3 × 1.1, relaxed 3.6 × 2.2 × 1.2

Energy released: 19.0 eV, ±2%

As cut (Å):
O -7.08 0.01 0.02
Ca -7.03 2.34 -0.01
Ca -4.69 0.01 0.02
O -4.72 2.38 -0.01
O -2.35 0.00 -0.04
Ca -2.31 0.01 2.36
Ca -2.36 2.37 -0.04
O -2.32 2.37 2.38
O -0.01 -7.09 0.03
Ca 0.01 -7.08 2.33
Ca 0.01 -4.73 0.01
O 0.04 -4.71 2.34
O 0.01 -2.33 0.00
Ca -0.02 -2.35 2.42
Ca 0.01 0.01 0.01
O 0.01 -0.01 2.37
O 0.03 2.36 -0.01
Ca 0.00 2.33 2.35
Ca -0.02 4.68 0.03
O -0.02 4.67 2.37
O 0.04 7.06 0.01
Ca 0.01 7.09 2.34
O 2.35 -0.02 0.02
Ca 2.30 -0.01 2.34
Ca 2.35 2.36 0.01
O 2.36 2.37 2.35
Ca 4.69 0.01 -0.03
O 4.68 0.01 2.36
O 4.70 2.33 -0.02
Ca 4.69 2.35 2.33
Ca 7.04 0.00 2.37
O 7.07 2.39 2.34

Relaxed (Å):
O (-4.14, 0.98, 1.91); Ca (-3.10, 2.91, 2.14); Ca (-4.11, 1.05, -0.20); O (-3.05, 2.97, -0.14); O (-2.25, -0.12, -0.27); Ca (-2.29, -0.22, 2.04); Ca (-1.06, 1.84, -0.22); O (-1.11, 1.77, 2.17); O (1.74, -6.57, -0.55); Ca (1.57, -6.78, 1.43); Ca (2.28, -4.52, -0.48); O (2.06, -4.77, 1.75); O (1.69, -2.40, -0.30); Ca (1.44, -2.67, 2.00); Ca (-0.28, -1.25, -0.30); O (-0.35, -1.36, 1.95); O (0.05, 3.81, -0.06); Ca (0.04, 3.76, 2.18); Ca (-1.92, 4.95, -0.24); O (-1.95, 4.87, 2.31); O (-2.48, 6.98, 0.18); Ca (-2.49, 6.92, 2.15); O (0.93, 0.66, -0.13); Ca (0.91, 0.61, 2.24); Ca (2.02, 2.67, -0.13); O (1.98, 2.66, 2.16); Ca (2.93, -0.45, 0.00); O (2.77, -0.87, 2.29); O (3.89, 1.51, 0.07); Ca (4.16, 2.12, 2.15); Ca (4.42, -0.86, 3.65); O (5.16, 0.96, 3.63)


Bridge cut from silver chloride, Ag22Cl22

Root-mean-square spreads of the atoms along three axes (Å): as cut 5.8 × 2.9 × 1.3, relaxed 3.7 × 2.6 × 1.9

Energy released: 11.0 eV, ±2%


Car cut from silver, Ag68

Root-mean-square spreads of the atoms along three axes (Å): as cut 5.2 × 3.2 × 2.4, relaxed 3.4 × 2.8 × 2.5

Energy released: 19.0 eV, error not measured


Ladder cut from magnesium oxide, Mg18O18, heated, 1.5 ps at each temperature

| temperature (K) | bonds left from before heating | pieces | outcome |
| --- | --- | --- | --- |
| 300 | 100% | 1 | bends but holds |
| 700 | 95% | 1 | bends but holds |
| 1100 | 88% | 1 | bends but holds |
| 1600 | 80% | 1 | rearranges |
| 2200 | 72% | 1 | rearranges |

Relaxed (Å):
O -4.18 -2.27 1.05
Mg -4.19 -2.05 2.87
O -3.52 -2.22 4.66
Mg -3.44 -2.15 6.65
O -3.41 -2.72 8.53
Mg -4.59 -1.96 9.72
Mg -3.53 -0.54 0.85
O -3.72 -0.06 2.82
Mg -3.56 -0.14 4.74
O -3.59 -0.11 6.66
Mg -3.51 0.30 8.56
O -4.76 -0.19 9.84
Mg -1.50 -2.08 4.68
Mg -1.51 -2.17 8.56
O -1.91 0.38 0.67
Mg -1.80 0.54 2.66
O -1.61 0.08 4.63
O -1.60 0.01 8.62
O 0.36 -2.04 4.50
O -1.46 -2.11 6.60
Mg -0.05 0.35 0.62
O 0.18 0.60 2.53
Mg 0.36 0.03 4.44
Mg -1.50 -0.04 6.62
Mg 2.42 -1.94 0.61
O 2.77 -1.97 2.37
Mg 2.30 -2.06 4.24
O 2.59 -2.04 6.16
Mg 0.69 -2.21 6.65
O 0.40 -2.08 8.64
O 1.70 -0.28 0.31
Mg 2.05 -0.04 2.37
O 2.34 0.11 4.26
Mg 2.47 -0.18 6.11
O 0.61 0.16 6.68
Mg 0.29 -0.22 8.58


Mushroom cut from germanium, Ge30H32, heated, 1.5 ps at each temperature

| temperature (K) | bonds left from before heating | pieces | outcome |
| --- | --- | --- | --- |
| 300 | 100% | 1 | holds its shape |
| 700 | 100% | 1 | holds its shape |
| 1100 | 100% | 1 | holds its shape |
| 1600 | 100% | 1 | holds its shape |
| 2200 | 100% | 1 | holds its shape |


Ring cut from silicon, H116Si92, heated, 1.5 ps at each temperature

| temperature (K) | bonds left from before heating | pieces | outcome |
| --- | --- | --- | --- |
| 300 | 100% | 1 | holds its shape |
| 700 | 100% | 1 | holds its shape |
| 1100 | 100% | 1 | holds its shape |
| 1600 | 100% | 1 | holds its shape |
| 2200 | 100% | 1 | holds its shape |